Reaction thermochemistry (calculated, gas phase, 298.15 K, machine-learned potential, ±0.6 kcal/mol)

reaction: type | heat of reaction (kcal/mol) | ΔG (kcal/mol)
CCOCc1ncco1 + C -> CCOC + Cc1ncco1: exchange of groups with methane | 1.9 | -0.2
CCOCc1ncco1 + ClCl -> CCOCc1nc(Cl)co1 + Cl: chlorination of the aromatic ring | -26.4 | -25.8
CCOCn1cnnn1 + ClCl -> CCOC(Cl)n1cnnn1 + Cl: chlorination of a saturated carbon | -28.1 | -27.5
CCOCn1cnnn1 + ClCl -> CCOCn1nnnc1Cl + Cl: chlorination of the aromatic ring | -24.7 | -23.9
CCOc1c[nH]nn1 + C -> CC + COc1c[nH]nn1: exchange of groups with methane | 5.9 | 5.2
CCOc1c[nH]nn1 + ClCl -> CC(Cl)Oc1c[nH]nn1 + Cl: chlorination of a saturated carbon | -32.0 | -31.1
CCOc1cc[nH]n1 + O[N+](=O)[O-] -> CCOc1n[nH]cc1[N+](=O)[O-] + O: nitration of the aromatic ring with nitric acid | -26.2 | -24.8
CCOc1cc[nH]n1 + ClCl -> ClCCOc1cc[nH]n1 + Cl: chlorination of a saturated carbon | -27.2 | -26.7